## Tautomers (computed, isolated molecules, 298.15 K, ±2 kJ/mol)

| tautomer A | tautomer B | ΔH (A to B) (kJ/mol) | ΔG (A to B) (kJ/mol) |
| --- | --- | --- | --- |
| COC(=O)CN=CCC(F)(F)F | COC(O)=CN=CCC(F)(F)F | 66 | 69 |